**Computed electron affinities of radicals (isolated molecules, 298.15 K, machine-learned potential, ±0.5 kcal/mol)**

radical: anion | electron affinity (kcal/mol)
[CH2]C(=O)N(C)CCN: [CH2-]C(=O)N(C)CCN | 41.0
CC(=O)N(C)CC[NH]: CC(=O)N(C)CC[NH-] | 27.5
[O]B(O)c1sccc1F: [O-]B(O)c1sccc1F | 79.7
[NH]C1CCCC(F)C1: [NH-]C1CCCC(F)C1 | 25.1
CC=N[NH]: CC=N[NH-] | 28.1
[C]#CCC1CN=NN1: [C-]#CCC1CN=NN1 | 78.3
C#CCC1CN=N[N]1: C#CCC1CN=N[N-]1 | 52.9
CCC[N]CC(C)C: CCC[N-]CC(C)C | 20.0